## Calculated tautomers (gas phase, 298.15 K, ±1.4 kJ/mol)

tautomer A                tautomer B                ΔH (A to B) (kJ/mol)  ΔG (A to B) (kJ/mol)  B at equilibrium (%)
CC(O)=NC1C2C(C)C12        CC(=O)NC1C2C(C)C12        -41.8                 -44.0                 >99
C=C(O)NC1C2C(C)C12        CC(=O)NC1C2C(C)C12        -96.5                 -100.4                >99
CC1C2C(=CO)C12            CC1C2C(C=O)C12            -72.7                 -73.5                 >99
N=C(O)C1C2CC21            NC(=O)C1C2CC21            -51.5                 -55.1                 >99
NC(O)=C1C2CC12            NC(=O)C1C2CC21            -147.9                -148.2                >99
OC=C1C2CC12               O=CC1C2CC12               -76.2                 -75.3                 >99
[O-][N+](O)=C1C2C(Cl)C12  O=[N+]([O-])C1C2C(Cl)C21  -104.9                -101.5                >99